**Computed bonds broken and formed (isolated molecules, 298.15 K, bond dissociation enthalpies in kJ/mol, ±2 kJ/mol)**

N#CCNC(=O)C(N)N + BrBr (bromine) → N#CCNC(=O)C(N)Br + NBr
Broken: C-N in N#CCNC(=O)C(N)N 325.1, Br-Br in BrBr (bromine) 192.5
Formed: C-Br in N#CCNC(=O)C(N)Br 236.1, N-Br in NBr 217.8
ΔH = 517.6 - 453.9 = 63.7 kJ/mol